# Enthalpies of homolysis (calculated, gas phase, 298.15 K, from a machine-learned potential, ±1.8 kJ/mol)

## CCC(C)(C)COC

bond: radicals formed | enthalpy of homolysis (kJ/mol)
C-O: CCC(C)(C)C[O] + [CH3] | 348
C-C: CC[C](C)C + [CH2]OC | 353
C-C: [CH2]C + COC[C](C)C | 363
C-O: [CH2]C(C)(C)CC + C[O] | 365
C-C: CC[C](C)COC + [CH3] | 369
C-C: [CH3] + [CH2]C(C)(C)COC | 374
C-H: CCC(C)(C)[CH]OC + [H] | 400
C-H: [CH2]OCC(C)(C)CC + [H] | 402
C-H: C[CH]C(C)(C)COC + [H] | 416
C-H: [CH2]CC(C)(C)COC + [H] | 421
C-H: [CH2]C(C)(CC)COC + [H] | 427

## CCC(C)(C)Cl

C-Cl: CC[C](C)C + [Cl] | 359
C-C: [CH2]C + C[C](C)Cl | 362
C-C: CC[C](C)Cl + [CH3] | 366
C-C: [CH3] + [CH2]C(C)(C)Cl | 373
C-H: C[CH]C(C)(C)Cl + [H] | 409
C-H: [CH2]CC(C)(C)Cl + [H] | 424
C-H: [CH2]C(C)(Cl)CC + [H] | 425